Computed bond dissociation enthalpies (gas phase, 298.15 K, some bonds left out, ±0.5 kcal/mol):

CC(=O)ONCCCO

bond  radicals formed                           bond dissociation enthalpy (kcal/mol)
N-O   CC([O])=O + [NH]CCCO                      56.7
C-O   acetyl radical, C[C]=O + [O]NCCCO         69.0
C-N   CC(=O)O[NH] + [CH2]CCO                    77.4
C-C   [CH2]NOC(C)=O + [CH2]CO                   87.9
N-H   CC(=O)O[N]CCCO + hydrogen atom, [H]       88.3
C-C   [CH2]CNOC(C)=O + [CH2]O                   88.8
C-C   methyl radical, [CH3] + O=[C]ONCCCO       94.3
C-H   CC(=O)ON[CH]CCO + hydrogen atom, [H]      95.3
C-H   CC(=O)ONCC[CH]O + hydrogen atom, [H]      95.5
C-O   [CH2]CCNOC(C)=O + hydroxyl radical, [OH]  96.0
C-H   [CH2]C(=O)ONCCCO + hydrogen atom, [H]     98.5
C-H   CC(=O)ONC[CH]CO + hydrogen atom, [H]      98.8
O-H   CC(=O)ONCCC[O] + hydrogen atom, [H]       106.4

CC(=O)ONCCCl

bond  radicals formed                        bond dissociation enthalpy (kcal/mol)
N-O   CC([O])=O + [NH]CCCl                   56.4
C-O   acetyl radical, C[C]=O + [O]NCCCl      68.7
C-N   CC(=O)O[NH] + [CH2]CCl                 74.5
C-C   [CH2]NOC(C)=O + [CH2]Cl                84.4
C-Cl  [CH2]CNOC(C)=O + chlorine atom, [Cl]   84.8
N-H   CC(=O)O[N]CCCl + hydrogen atom, [H]    88.3
C-H   CC(=O)ON[CH]CCl + hydrogen atom, [H]   93.5
C-C   methyl radical, [CH3] + O=[C]ONCCCl    93.8
C-H   [CH2]C(=O)ONCCCl + hydrogen atom, [H]  98.3
C-H   CC(=O)ONC[CH]Cl + hydrogen atom, [H]   98.6

CC(=O)ONCCO

bond  radicals formed                          bond dissociation enthalpy (kcal/mol)
N-O   CC([O])=O + [NH]CCO                      57.8
C-O   acetyl radical, C[C]=O + [O]NCCO         69.8
C-N   CC(=O)O[NH] + [CH2]CO                    78.2
C-C   [CH2]NOC(C)=O + [CH2]O                   85.6
N-H   CC(=O)O[N]CCO + hydrogen atom, [H]       89.8
C-C   methyl radical, [CH3] + O=[C]ONCCO       95.2
C-H   CC(=O)ONC[CH]O + hydrogen atom, [H]      95.7
C-O   [CH2]CNOC(C)=O + hydroxyl radical, [OH]  97.3
C-H   CC(=O)ON[CH]CO + hydrogen atom, [H]      98.5
C-H   [CH2]C(=O)ONCCO + hydrogen atom, [H]     98.6
O-H   CC(=O)ONCC[O] + hydrogen atom, [H]       107.5

CC(=O)ONCCc1ccccc1

bond  radicals formed                                bond dissociation enthalpy (kcal/mol)
N-O   CC([O])=O + [NH]CCc1ccccc1                     57.4
C-O   acetyl radical, C[C]=O + [O]NCCc1ccccc1        68.6
C-C   [CH2]NOC(C)=O + benzyl radical, [CH2]c1ccccc1  74.5
C-N   CC(=O)O[NH] + [CH2]Cc1ccccc1                   76.4
C-H   CC(=O)ONC[CH]c1ccccc1 + hydrogen atom, [H]     87.5
N-H   CC(=O)O[N]CCc1ccccc1 + hydrogen atom, [H]      88.3
C-C   methyl radical, [CH3] + O=[C]ONCCc1ccccc1      93.7
C-H   CC(=O)ON[CH]Cc1ccccc1 + hydrogen atom, [H]     94.5
C-H   [CH2]C(=O)ONCCc1ccccc1 + hydrogen atom, [H]    99.0
C-C   [CH2]CNOC(C)=O + phenyl radical, [c]1ccccc1    103.8
C-H   CC(=O)ONCCc1[c]cccc1 + hydrogen atom, [H]      112.1
C-H   CC(=O)ONCCc1c[c]ccc1 + hydrogen atom, [H]      112.5
C-H   CC(=O)ONCCc1cc[c]cc1 + hydrogen atom, [H]      112.9

CC(=O)ONCCl

bond  radicals formed                       bond dissociation enthalpy (kcal/mol)
N-O   CC([O])=O + [NH]CCl                   57.9
C-O   acetyl radical, C[C]=O + [O]NCCl      72.3
C-N   CC(=O)O[NH] + [CH2]Cl                 75.7
C-Cl  [CH2]NOC(C)=O + chlorine atom, [Cl]   82.4
N-H   CC(=O)O[N]CCl + hydrogen atom, [H]    91.7
C-C   methyl radical, [CH3] + O=[C]ONCCl    95.8
C-H   CC(=O)ON[CH]Cl + hydrogen atom, [H]   97.1
C-H   [CH2]C(=O)ONCCl + hydrogen atom, [H]  98.8

CC(=O)ONCN(C)C

bond  radicals formed                          bond dissociation enthalpy (kcal/mol)
N-O   CC([O])=O + CN(C)C[NH]                   56.2
C-O   acetyl radical, C[C]=O + CN(C)CN[O]      68.6
C-N   CC(=O)O[NH] + [CH2]N(C)C                 68.6
C-N   [CH2]NOC(C)=O + C[N]C                    77.4
C-N   C[N]CNOC(C)=O + methyl radical, [CH3]    78.6
N-H   CC(=O)O[N]CN(C)C + hydrogen atom, [H]    88.6
C-H   [CH2]N(C)CNOC(C)=O + hydrogen atom, [H]  90.5
C-C   methyl radical, [CH3] + CN(C)CNO[C]=O    93.7
C-H   [CH2]C(=O)ONCN(C)C + hydrogen atom, [H]  98.6

CC(=O)ONCP(C)C

bond  radicals formed                          bond dissociation enthalpy (kcal/mol)
N-O   CC([O])=O + CP(C)C[NH]                   54.6
C-P   [CH2]NOC(C)=O + C[P]C                    68.1
C-O   acetyl radical, C[C]=O + CP(C)CN[O]      68.3
C-N   CC(=O)O[NH] + [CH2]P(C)C                 69.0
C-P   C[P]CNOC(C)=O + methyl radical, [CH3]    75.0
N-H   CC(=O)O[N]CP(C)C + hydrogen atom, [H]    85.5
C-H   CC(=O)ON[CH]P(C)C + hydrogen atom, [H]   92.1
C-C   methyl radical, [CH3] + CP(C)CNO[C]=O    94.0
C-H   [CH2]P(C)CNOC(C)=O + hydrogen atom, [H]  96.4
C-H   [CH2]C(=O)ONCP(C)C + hydrogen atom, [H]  98.9

CC(=O)ONCS

bond  radicals formed                         bond dissociation enthalpy (kcal/mol)
N-O   CC([O])=O + [NH]CS                      56.5
C-N   CC(=O)O[NH] + [CH2]S                    69.5
C-O   acetyl radical, C[C]=O + [O]NCS         69.7
C-S   [CH2]NOC(C)=O + sulfanyl radical, [SH]  71.4
S-H   CC(=O)ONC[S] + hydrogen atom, [H]       87.4
N-H   CC(=O)O[N]CS + hydrogen atom, [H]       88.1
C-H   CC(=O)ON[CH]S + hydrogen atom, [H]      93.9
C-C   methyl radical, [CH3] + O=[C]ONCS       94.6
C-H   [CH2]C(=O)ONCS + hydrogen atom, [H]     99.4